Proton affinities (calculated, gas phase, 298.15 K, ±2 kJ/mol)

NCCC(=O)OCC=O

ion formed,atom,proton affinity (kJ/mol)
[NH3+]CCC(=O)OCC=O,N,953.1

NCCC(=O)OCCO

ion formed,atom,proton affinity (kJ/mol)
[NH3+]CCC(=O)OCCO,N,952.3

NCCC(=O)OCCl

ion formed,atom,proton affinity (kJ/mol)
[NH3+]CCC(=O)OCCl,N,927.6